## Bond dissociation enthalpy by substituent, calculated (isolated molecules, 298.15 K, ±0.03 eV)

substituent: molecule | product | bond dissociation enthalpy (eV)
4-methylphenyl: Cc1ccc(C(CN)CC2CCC2)cc1 | Cc1ccc([C](CN)CC2CCC2)cc1 + [H] | 3.848
phenyl: NCC(CC1CCC1)c1ccccc1 | NC[C](CC1CCC1)c1ccccc1 + [H] | 3.882
amino: NCC(N)CC1CCC1 | NC[C](N)CC1CCC1 + [H] | 3.972
carbamoyl: NCC(CC1CCC1)C(N)=O | NC[C](CC1CCC1)C(N)=O + [H] | 3.978
chloromethyl: NCC(CCl)CC1CCC1 | NC[C](CCl)CC1CCC1 + [H] | 4.148
trifluoromethyl: NCC(CC1CCC1)C(F)(F)F | NC[C](CC1CCC1)C(F)(F)F + [H] | 4.295
H: NCCCC1CCC1 | NC[CH]CC1CCC1 + [H] | 4.309

fluoro: CS(=O)(=O)Cc1cccc(F)c1 | [CH2]S(C)(=O)=O + Fc1c[c]ccc1 | 4.617
H: CS(=O)(=O)Cc1ccccc1 | [CH2]S(C)(=O)=O + [c]1ccccc1 | 4.628
acetyl: CC(=O)c1cccc(CS(C)(=O)=O)c1 | CC(=O)c1c[c]ccc1 + [CH2]S(C)(=O)=O | 4.640
diazomethyl: CS(=O)(=O)Cc1cccc(C=[N+]=[N-])c1 | [CH2]S(C)(=O)=O + [N-]=[N+]=Cc1c[c]ccc1 | 4.641
hydroperoxy: CS(=O)(=O)Cc1cccc(OO)c1 | [CH2]S(C)(=O)=O + OOc1c[c]ccc1 | 4.643
oxiranyl: CS(=O)(=O)Cc1cccc(C2CO2)c1 | [CH2]S(C)(=O)=O + [c]1cccc(C2CO2)c1 | 4.645
dihydroxyboryl: CS(=O)(=O)Cc1cccc(B(O)O)c1 | [CH2]S(C)(=O)=O + OB(O)c1c[c]ccc1 | 4.650
methylthio: CSc1cccc(CS(C)(=O)=O)c1 | CSc1c[c]ccc1 + [CH2]S(C)(=O)=O | 4.656

H: CC(=O)Nc1cccc(Cc2ccccc2)c1 | C[C]=O + [NH]c1cccc(Cc2ccccc2)c1 | 3.591
methyl: CCC(=O)Nc1cccc(Cc2ccccc2)c1 | CC[C]=O + [NH]c1cccc(Cc2ccccc2)c1 | 3.592
bromo: O=C(CBr)Nc1cccc(Cc2ccccc2)c1 | O=[C]CBr + [NH]c1cccc(Cc2ccccc2)c1 | 3.663
mercapto: O=C(CS)Nc1cccc(Cc2ccccc2)c1 | O=[C]CS + [NH]c1cccc(Cc2ccccc2)c1 | 3.688
amino: NCC(=O)Nc1cccc(Cc2ccccc2)c1 | NC[C]=O + [NH]c1cccc(Cc2ccccc2)c1 | 3.689
chloro: O=C(CCl)Nc1cccc(Cc2ccccc2)c1 | O=[C]CCl + [NH]c1cccc(Cc2ccccc2)c1 | 3.707
hydroxy: O=C(CO)Nc1cccc(Cc2ccccc2)c1 | O=[C]CO + [NH]c1cccc(Cc2ccccc2)c1 | 3.715
fluoro: O=C(CF)Nc1cccc(Cc2ccccc2)c1 | O=[C]CF + [NH]c1cccc(Cc2ccccc2)c1 | 3.773